Electron affinities of radicals, computed (isolated molecules, 298.15 K, ±2 kJ/mol)

| radical | anion | electron affinity (kJ/mol) |
| --- | --- | --- |
| [NH]CC1CN(CN)CCO1 | [NH-]CC1CN(CN)CCO1 | 86 |
| [NH]CN1CCOC(CN)C1 | [NH-]CN1CCOC(CN)C1 | 118 |
| CON1CC(C[NH])CC1=O | CON1CC(C[NH-])CC1=O | 123 |
| CSC1CC(C[NH])OC1=O | CSC1CC(C[NH-])OC1=O | 143 |
| CS[C]1CC(CN)OC1=O | CS[C-]1CC(CN)OC1=O | 182 |
| CON1CC(CN)[CH]C1=O | CON1CC(CN)[CH-]C1=O | 191 |
| COC(O)(C[CH]C#N)c1ccc(C)cc1 | COC(O)(C[CH-]C#N)c1ccc(C)cc1 | 201 |
| CC(=O)[CH]CC(O)C1CC1 | CC(=O)[CH-]CC(O)C1CC1 | 219 |
| COc1cccc2cc([S])[nH]c12 | COc1cccc2cc([S-])[nH]c12 | 225 |
| [CH2]C(=O)CCC(O)C1CC1 | [CH2-]C(=O)CCC(O)C1CC1 | 233 |
| CC(=O)CCC([O])C1CC1 | CC(=O)CCC([O-])C1CC1 | 233 |
| O=C[C]1NC1[N+](=O)[O-] | O=C[C-]1NC1[N+](=O)[O-] | 236 |
| COc1cccc2c1[N]C(S)=C2 | COc1cccc2cc(S)[n-]c12 | 248 |
| CC[CH]C(=O)OC(=O)Cc1ccncc1 | CC[CH-]C(=O)OC(=O)Cc1ccncc1 | 249 |
| CCCC(=O)OC(=O)[CH]c1ccncc1 | CCCC(=O)OC(=O)[CH-]c1ccncc1 | 282 |
| O=CC1[N]C1[N+](=O)[O-] | O=CC1[N-]C1[N+](=O)[O-] | 292 |
| COC([O])(CCC#N)c1ccc(C)cc1 | COC([O-])(CCC#N)c1ccc(C)cc1 | 315 |